## Calculated conformers (gas phase, atoms numbered as in the SMILES, hydrogens last, ±0.004 eV)

### O=C1C=CC(=O)C(c2ccc(Cl)cc2)=C1

| conformer | shape | relative energy (eV) |
| --- | --- | --- |
| 1 | C5-C7-C8-C9 139° | 0.000 |
| 2 | C5-C7-C8-C9 180° | 0.112 |

### CC(=O)Nc1cnc(S)c2c1[C@](F)([C@H](F)Sc1nnco1)CN2

| conformer | shape | relative energy (eV) |
| --- | --- | --- |
| 1 | C1-C2-N4-C5 -169°; C2-N4-C5-C6 -49°; N7-C8-S9-H29 -167°; C11-C12-C14-F15 63°; C12-C14-S16-C17 59° | 0.000 |
| 2 | C1-C2-N4-C5 178°; C2-N4-C5-C6 -11°; N7-C8-S9-H29 8°; C11-C12-C14-F15 -72°; C12-C14-S16-C17 -92° | 0.015 |
| 3 | C1-C2-N4-C5 179°; C2-N4-C5-C6 -2°; N7-C8-S9-H29 7°; C11-C12-C14-F15 75°; C12-C14-S16-C17 -149° | 0.067 |
| 4 | C1-C2-N4-C5 -166°; C2-N4-C5-C6 -6°; N7-C8-S9-H29 7°; C11-C12-C14-F15 73°; C12-C14-S16-C17 69° | 0.074 |
| 5 | C1-C2-N4-C5 -173°; C2-N4-C5-C6 -30°; N7-C8-S9-H29 -11°; C11-C12-C14-F15 -171°; C12-C14-S16-C17 -171° | 0.157 |

### CC(=O)Nc1cnc(S)c2c1[C@](F)([C@@H](F)Sc1nnco1)CN2

| conformer | shape | relative energy (eV) |
| --- | --- | --- |
| 1 | C1-C2-N4-C5 179°; C2-N4-C5-C6 -33°; N7-C8-S9-H29 10°; C11-C12-C14-F15 -180°; C12-C14-S16-C17 81° | 0.000 |
| 2 | C1-C2-N4-C5 -177°; C2-N4-C5-C6 -35°; N7-C8-S9-H29 -163°; C11-C12-C14-F15 -180°; C12-C14-S16-C17 80° | 0.019 |
| 3 | C1-C2-N4-C5 -177°; C2-N4-C5-C6 -31°; N7-C8-S9-H29 -166°; C11-C12-C14-F15 -153°; C12-C14-S16-C17 -42° | 0.061 |
| 4 | C1-C2-N4-C5 179°; C2-N4-C5-C6 -4°; N7-C8-S9-H29 5°; C11-C12-C14-F15 62°; C12-C14-S16-C17 108° | 0.073 |
| 5 | C1-C2-N4-C5 -176°; C2-N4-C5-C6 -1°; N7-C8-S9-H29 -13°; C11-C12-C14-F15 52°; C12-C14-S16-C17 151° | 0.090 |

### FC(F)(F)C[C@H](c1cccnn1)C1CCCCC1

| conformer | shape | relative energy (eV) |
| --- | --- | --- |
| 1 | F1-C2-C5-C6 -53°; C2-C5-C6-C7 -65°; C5-C6-C7-C8 120°; C5-C6-C13-C14 -57°; C6 on C13 equatorial | 0.000 |
| 2 | F1-C2-C5-C6 59°; C2-C5-C6-C7 -77°; C5-C6-C7-C8 136°; C5-C6-C13-C14 -176°; C6 on C13 equatorial | 0.003 |
| 3 | F1-C2-C5-C6 64°; C2-C5-C6-C7 -69°; C5-C6-C7-C8 -46°; C5-C6-C13-C14 -172°; C6 on C13 equatorial | 0.080 |
| 4 | F1-C2-C5-C6 -174°; C2-C5-C6-C7 -60°; C5-C6-C7-C8 -60°; C5-C6-C13-C14 -56°; C6 on C13 equatorial | 0.082 |
| 5 | F1-C2-C5-C6 -173°; C2-C5-C6-C7 -61°; C5-C6-C7-C8 -57°; C5-C6-C13-C14 180°; C6 on C13 axial | 0.119 |

### CC(=O)[C@H](CCO)CCC(=O)O

| conformer | shape | relative energy (eV) |
| --- | --- | --- |
| 1 | C1-C2-C4-C5 -143°; C2-C4-C5-C6 74°; C4-C5-C6-O7 -51°; C5-C6-O7-H21 -55°; C2-C4-C8-C9 -168° | 0.000 |
| 2 | C1-C2-C4-C5 -95°; C2-C4-C5-C6 172°; C4-C5-C6-O7 -58°; C5-C6-O7-H21 -180°; C2-C4-C8-C9 -59° | 0.005 |
| 3 | C1-C2-C4-C5 -139°; C2-C4-C5-C6 71°; C4-C5-C6-O7 -52°; C5-C6-O7-H21 -55°; C2-C4-C8-C9 -174° | 0.037 |
| 4 | C1-C2-C4-C5 -148°; C2-C4-C5-C6 -177°; C4-C5-C6-O7 -56°; C5-C6-O7-H21 -168°; C2-C4-C8-C9 -147° | 0.040 |
| 5 | C1-C2-C4-C5 -116°; C2-C4-C5-C6 57°; C4-C5-C6-O7 57°; C5-C6-O7-H21 174°; C2-C4-C8-C9 -64° | 0.056 |

### C#C[C@H]1C[C@H]2C[C@H]3CSC[C@@H](NC(=O)Oc4nnon4)[C@H]3[C@@H]2C1

| conformer | shape | relative energy (eV) |
| --- | --- | --- |
| 1 | C10-C11-N12-C13 -145°; C11-N12-C13-O14 -4°; N12-C13-O15-C16 172°; C13-O15-C16-N17 -78° | 0.000 |
| 2 | C10-C11-N12-C13 -154°; C11-N12-C13-O14 8°; N12-C13-O15-C16 174°; C13-O15-C16-N17 -74° | 0.061 |
| 3 | C10-C11-N12-C13 -89°; C11-N12-C13-O14 -5°; N12-C13-O15-C16 172°; C13-O15-C16-N17 -74° | 0.067 |